Geometry of O=C(Nc1ccc2cccnc2c1)c1ccccc1, C16H12N2O (computed, gas phase, Å, at the energy minimum)

31
C16H12N2O
C 3.202 -4.275 1.919
H 3.828 -4.935 2.503
C -2.874 3.685 -1.715
C 1.448 -2.630 1.799
H -2.476 1.305 -2.978
H -3.531 5.659 -1.206
N -1.469 3.826 0.722
H -2.260 5.693 0.924
N 0.307 -0.548 0.167
C -2.215 4.816 0.289
C -2.941 4.800 -0.925
H 0.688 -0.369 1.080
H -3.411 3.626 -2.653
H 2.615 -3.340 -1.293
C -0.598 1.638 0.386
C 2.250 -3.483 2.549
C -1.171 0.361 -1.593
C -2.085 2.593 -1.294
C 2.533 -3.384 -0.217
H -1.064 -0.543 -2.167
H 4.077 -4.846 0.043
C 3.341 -4.226 0.535
H -0.082 1.755 1.331
C -0.483 0.487 -0.358
C 1.593 -2.570 0.413
C -1.950 1.397 -2.037
C -1.397 2.710 -0.061
C 0.765 -1.678 -0.459
O 0.546 -1.949 -1.625
H 0.688 -2.044 2.300
H 2.125 -3.533 3.621

Rotational constants (GHz): 1.360, 0.151, 0.138